# Bond strengths (calculated, isolated molecules, 298.15 K, from a machine-learned potential, ±0.5 kcal/mol)

## COC(=O)COC(=O)NCC(N)=O

bond	radicals formed	bond dissociation enthalpy (kcal/mol)
N-H	COC(=O)COC(=O)NCC([NH])=O + hydrogen atom ([H])	114.3
N-H	COC(=O)COC(=O)[N]CC(N)=O + hydrogen atom ([H])	107.6
C-N	COC(=O)CO[C]=O + [NH]CC(N)=O	102.2
C-O	COC(=O)C[O] + NC(=O)CN[C]=O	101.8
C-N	COC(=O)COC(=O)NC[C]=O + amino radical ([NH2])	101.0
C-O	methoxy radical (C[O]) + NC(=O)CNC(=O)OC[C]=O	100.7
C-H	[CH2]OC(=O)COC(=O)NCC(N)=O + hydrogen atom ([H])	98.7
C-N	COC(=O)COC([NH])=O + [CH2]C(N)=O	94.2
C-H	COC(=O)[CH]OC(=O)NCC(N)=O + hydrogen atom ([H])	92.7
C-C	CO[C]=O + [CH2]OC(=O)NCC(N)=O	91.1
C-O	methyl radical ([CH3]) + NC(=O)CNC(=O)OCC([O])=O	89.7
C-H	COC(=O)COC(=O)N[CH]C(N)=O + hydrogen atom ([H])	85.7
C-O	[CH2]C(=O)OC + NC(=O)CNC([O])=O	83.9
C-C	[CH2]NC(=O)OCC(=O)OC + N[C]=O	82.3

## O=CC1CCCOCC1

bond	radicals formed	bond dissociation enthalpy (kcal/mol)
C-H	O=CC1[CH]CCOCC1 + hydrogen atom ([H])	97.3
C-H	O=CC1[CH]COCCC1 + hydrogen atom ([H])	97.2
C-H	O=CC1C[CH]COCC1 + hydrogen atom ([H])	96.6
C-H	O=CC1CC[CH]OCC1 + hydrogen atom ([H])	93.8
C-H	O=CC1C[CH]OCCC1 + hydrogen atom ([H])	93.7
C-H	O=[C]C1CCCOCC1 + hydrogen atom ([H])	89.3
C-H	O=C[C]1CCCOCC1 + hydrogen atom ([H])	85.3
C-C	formyl radical ([CH]=O) + [CH]1CCCOCC1	80.9

## ON=Cc1cnns1

bond	radicals formed	bond dissociation enthalpy (kcal/mol)
C-C	[CH]=NO + [c]1cnns1	117.8
C-H	ON=Cc1[c]nns1 + hydrogen atom ([H])	116.4
C-H	ON=[C]c1cnns1 + hydrogen atom ([H])	106.6
O-H	[O]N=Cc1cnns1 + hydrogen atom ([H])	84.8
N-O	hydroxyl radical ([OH]) + [N]=Cc1cnns1	65.8